Isomers, calculated (gas phase, 298.15 K)

**C10H9NO4 (±0.2 kcal/mol)**

| isomer | ΔH relative to the lowest isomer listed (kcal/mol) |
| --- | --- |
| O=C(O)/C=C/C(=O)OCc1ccncc1 | 0.0 |
| O=C(O)/C=C\C(=O)OCc1ccncc1 | 3.1 |

**C11H13NO3 (±0.7 kcal/mol)**

| isomer | ΔH relative to the lowest isomer listed (kcal/mol) |
| --- | --- |
| CC(=O)Nc1cccc(C(=O)CCO)c1 | 0.0 |
| O=C1OC[C@@H](c2ccncc2)[C@@H]1CCO | 10.5 |
| COC(=O)[C@@H](C=O)Cc1ccc(N)cc1 | 11.0 |
| Nc1ccc(CC(=O)/C=C(\O)CO)cc1 | 13.2 |